Calculated isomers (gas phase, 298.15 K):

C10H11NO2 (±0.6 kcal/mol)

isomer: enthalpy above the lowest of these (kcal/mol)
O=NOC/C=C/Cc1ccccc1: 73.9
C#CC/N=C(\Cc1ccco1)OC: 72.5
C=CCCc1ccc([N+](=O)[O-])cc1: 72.4
COC[C@H](C#N)Oc1ccccc1: 32.8
CO[C@H](C#N)COc1ccccc1: 31.5
CC(=O)CC[C@H](C#N)c1ccco1: 19.6
CC(=O)C[C@H](C#N)Cc1ccco1: 17.6
O=C(O)C/N=C/Cc1ccccc1: 0.0

C16H14 (±0.3 kcal/mol)

C=Cc1cccc(/C=C\c2ccccc2)c1: 2.4
C=Cc1cccc(/C=C/c2ccccc2)c1: 0.0

C8H8BFO3 (±0.6 kcal/mol)

OB(O)[C@H]1O[C@@H]1c1ccc(F)cc1: 19.0
O=C(Cc1ccc(F)cc1)B(O)O: 0.0

C11H19BrO2 (±0.2 kcal/mol)

CC(=O)[C@H](CO)[C@H](C)C1(Br)CCCC1: 1.4
CC(=O)[C@H](CO)[C@@H](C)C1(Br)CCCC1: 0.0

C9H9F4N5O2S (±0.3 kcal/mol)

Oc1cnnc(/N=N/[C@]2(C(F)(F)F)CSC[C@@H](F)[C@H]2O)n1: 3.8
Oc1cnnc(/N=N/[C@]2(C(F)(F)F)CSC[C@H](F)[C@H]2O)n1: 0.6
Oc1cnnc(/N=N/[C@]2(C(F)(F)F)CSC[C@@H](F)[C@@H]2O)n1: 0.0

C13H11NO (±0.7 kcal/mol)

C#CC/C=C(\O)Cc1ccc(C#N)cc1: 29.3
Nc1ccc(CC#Cc2ccco2)cc1: 25.1
C1=C(c2ccco2)C[C@H]1c1ccncc1: 23.0
Nc1ccc(C#CCc2ccco2)cc1: 22.8
N#Cc1ccc(CC(=C=O)C2CC2)cc1: 19.8
CC(=O)CCC#Cc1ccc(C#N)cc1: 14.0
N#Cc1ccc(/C=C/[C@H]2C[C@@H]2C=O)cc1: 12.7
C=CCCC(=C=O)c1ccc(C#N)cc1: 11.7
CC(=O)C1=C[C@H](c2ccc(C#N)cc2)C1: 10.9
c1ccc([C@H]2O[C@@H]2c2ccncc2)cc1: 2.4
C=C(/C=C/c1ccc(C#N)cc1)C(C)=O: 0.7
C=C(/C=C/C(C)=O)c1ccc(C#N)cc1: 0.0